Conformers of CO[C@@H](CCl)[C@@]12N[C@@](F)(CCn3nnc(C)n3)C[C@@H]1[C@@H]2C(F)F, computed (gas phase, atoms numbered as in the SMILES, hydrogens last, from a machine-learned potential, ±0.1 kcal/mol)

| conformer | shape | ΔE (kcal/mol) |
| --- | --- | --- |
| 1 | C1-O2-C3-C4 148°; O2-C3-C4-Cl5 -71°; O2-C3-C6-N7 163°; N7-C8-C10-C11 50°; C8-C10-C11-N12 -76° | 0.00 |
| 2 | C1-O2-C3-C4 82°; O2-C3-C4-Cl5 -172°; O2-C3-C6-N7 -62°; N7-C8-C10-C11 60°; C8-C10-C11-N12 -93°; hydrogen bond N7-H···N17 2.07 Å | 1.05 |
| 3 | C1-O2-C3-C4 -72°; O2-C3-C4-Cl5 -163°; O2-C3-C6-N7 48°; N7-C8-C10-C11 -55°; C8-C10-C11-N12 79°; hydrogen bond N7-H···N17 2.27 Å | 2.39 |
| 4 | C1-O2-C3-C4 90°; O2-C3-C4-Cl5 -157°; O2-C3-C6-N7 -174°; N7-C8-C10-C11 -172°; C8-C10-C11-N12 -173° | 3.27 |
| 5 | C1-O2-C3-C4 145°; O2-C3-C4-Cl5 -71°; O2-C3-C6-N7 164°; N7-C8-C10-C11 -63°; C8-C10-C11-N12 170° | 4.27 |